## Computed interaction energies (isolated molecules, molecules kept rigid in the shapes that they have in contact, zero with the same shapes far apart, from a machine-learned potential, ±0.004 eV)

### NC(=S)CC=O and c1ccccc1, S···C

distance (Å)	energy (eV)
3.56	-0.150
3.76	-0.224
3.96	-0.241
4.16	-0.231
4.36	-0.208
4.66	-0.168
4.96	-0.132
5.46	-0.087
5.96	-0.058
6.96	-0.027
7.96	-0.014
9.96	-0.005

### c1cc[nH+]cc1 and CNC, H···N

distance (Å)	energy (eV)
1.15	-0.556
1.35	-1.148
1.55	-1.271
1.75	-1.206
1.95	-1.071
2.25	-0.851
2.55	-0.662
3.05	-0.439
3.55	-0.304
4.55	-0.166
5.55	-0.102
7.55	-0.052

### C[P@@H]C=O and C1CO1, C···O

distance (Å)	energy (eV)
2.46	-0.113
2.66	-0.211
2.86	-0.233
3.06	-0.221
3.26	-0.195
3.56	-0.154
3.86	-0.118
4.36	-0.076
4.86	-0.050
5.86	-0.024
6.86	-0.013
8.86	-0.005

### C=CC(=C)Cl and Oc1ccccc1, Cl···H

distance (Å)	energy (eV)
2.03	-0.102
2.23	-0.194
2.43	-0.215
2.63	-0.203
2.83	-0.180
3.13	-0.140
3.43	-0.105
3.93	-0.064
4.43	-0.040
5.43	-0.017
6.43	-0.009
8.43	-0.003

### C[C@@H](F)CCl and Cl, F···Cl

distance (Å)	energy (eV)
2.82	-0.042
3.02	-0.147
3.22	-0.169
3.42	-0.157
3.62	-0.134
3.92	-0.099
4.22	-0.071
4.72	-0.040
5.22	-0.024
6.22	-0.009
7.22	-0.004
9.22	-0.001

### C[C@@H](Br)CCl and Cc1ccccc1, Br···C

distance (Å)	energy (eV)
3.37	-0.134
3.57	-0.233
3.77	-0.257
3.97	-0.243
4.17	-0.215
4.47	-0.168
4.77	-0.126
5.27	-0.076
5.77	-0.047
6.77	-0.019
7.77	-0.009
9.77	-0.002